## Calculated reaction enthalpies from bond strengths (gas phase, 298.15 K, bond dissociation enthalpies in kcal/mol, machine-learned potential, ±0.6 kcal/mol)

COC(=O)c1ccc2cc(C=O)oc2c1 + hydrogen, [H][H] → COC(=O)c1ccc2ccoc2c1 + formaldehyde, C=O; broken C-C in COC(=O)c1ccc2cc(C=O)oc2c1 104.7, H-H in hydrogen, [H][H] 104.1; formed C-H in COC(=O)c1ccc2ccoc2c1 119.5, C-H in formaldehyde, C=O 88.1; ΔH 208.8 - 207.6 = 1.2 kcal/mol